Calculated proton affinities (isolated molecules, 298.15 K, ±2 kJ/mol):

C=CC(C#CC)CC(C=C)C(=O)OC:

{"ion_formed": "C=CC(C#CC)CC(C=C)C(=[OH+])OC", "atom": "O", "proton_affinity_kj_per_mol": 879}
{"ion_formed": "C=CC(C#CC)CC(C=C)C(=O)[OH+]C", "atom": "O", "proton_affinity_kj_per_mol": 806}

C=CC(C#CC)CC(C=C)CO:

{"ion_formed": "C=CC(C#CC)CC(C=C)C[OH2+]", "atom": "O", "proton_affinity_kj_per_mol": 860}

C=CC(C#N)CC(C=C)Cc1ccccc1:

{"ion_formed": "C=CC(C#[NH+])CC(C=C)Cc1ccccc1", "atom": "N", "proton_affinity_kj_per_mol": 820}

C=CC(C=C)CC(C=C)C(N)=O:

{"ion_formed": "C=CC(C=C)CC(C=C)C(N)=[OH+]", "atom": "O", "proton_affinity_kj_per_mol": 908}

C=CC(C=C)CC(C=C)CC(=O)O:

{"ion_formed": "C=CC(C=C)CC(C=C)CC(O)=[OH+]", "atom": "O", "proton_affinity_kj_per_mol": 844}

C=CC(C=O)CC(C=C)CCl:

{"ion_formed": "C=CC(C=[OH+])CC(C=C)CCl", "atom": "O", "proton_affinity_kj_per_mol": 819}

C=CC(C=O)CC(C=C)COC:

{"ion_formed": "C=CC(C=O)CC(C=C)C[OH+]C", "atom": "O", "proton_affinity_kj_per_mol": 893}